Isomers, calculated (gas phase, 298.15 K, from a machine-learned potential, ±0.3 kcal/mol)

C4H7NO3

| isomer | relative enthalpy (kcal/mol) |
| --- | --- |
| NC/C(O)=C/C(=O)O | 0.0 |
| NC/C(O)=C\C(=O)O | 3.6 |

C14H22F3NO5Si

| isomer | relative enthalpy (kcal/mol) |
| --- | --- |
| COC(=O)N[C@]1([Si](C)(C)C)[C@H]2O[C@@H](O)C[C@H]2C[C@]1(C=O)C(F)(F)F | 0.0 |
| COC(=O)N[C@]1([Si](C)(C)C)[C@H]2O[C@H](O)C[C@H]2C[C@]1(C=O)C(F)(F)F | 0.5 |
| COC(=O)N[C@]1([Si](C)(C)C)[C@H]2O[C@@H](O)C[C@H]2C[C@@]1(C=O)C(F)(F)F | 2.3 |
| COC(=O)N[C@]1([Si](C)(C)C)[C@H]2O[C@@H](O)C[C@@H]2C[C@]1(C=O)C(F)(F)F | 11.9 |